**Geometry and vibrations (computed, gas phase, Å, at the energy minimum)**

COc1ccc(-c2ccc(Cl)cc2)cc1, C13H11ClO

26
COc1ccc(-c2ccc(Cl)cc2)cc1 C13H11ClO
C 2.176 -4.303 -0.486
O 2.476 -3.171 0.307
C 1.643 -2.104 0.198
C 0.535 -2.051 -0.642
C -0.251 -0.900 -0.670
C 0.044 0.205 0.124
C -0.800 1.417 0.091
C -1.350 1.877 -1.108
C -2.147 3.014 -1.145
C -2.400 3.703 0.033
Cl -3.388 5.124 -0.005
C -1.868 3.270 1.240
C -1.073 2.131 1.260
C 1.165 0.129 0.961
C 1.955 -1.005 1.000
H 2.935 -5.041 -0.253
H 1.191 -4.704 -0.242
H 2.216 -4.061 -1.550
H 0.265 -2.889 -1.265
H -1.125 -0.880 -1.307
H -1.133 1.355 -2.030
H -2.561 3.371 -2.076
H -2.084 3.812 2.149
H -0.678 1.781 2.204
H 1.432 0.980 1.574
H 2.825 -1.060 1.639

Vibrational wavenumbers, cm⁻¹: 42, 62, 70, 101, 150, 210, 226, 257, 275, 304, 382, 416, 424, 429, 447, 504, 525, 554, 621, 639, 649, 723, 744, 754, 822, 824, 836, 842, 861, 953, 967, 979, 984, 1020, 1034, 1044, 1085, 1122, 1123, 1130, 1183, 1194, 1202, 1213, 1279, 1292, 1314, 1322, 1338, 1339, 1422, 1454, 1480, 1507, 1517, 1525, 1562, 1607, 1628, 1646, 1663, 3022, 3091, 3159, 3182, 3182, 3188, 3189, 3207, 3211, 3212, 3221
Zero-point energy: 128.2 kcal/mol
Entropy at 298.15 K (vibrations below 60 cm^-1 counted as 60): 472.1 J/(mol K)
Rotational constants (GHz): 2.607, 0.186, 0.176

COc1ccc(-c2ccc(N)cc2)cc1, C13H13NO

28
COc1ccc(-c2ccc(N)cc2)cc1 C13H13NO
C 4.402 2.335 1.751
O 3.111 2.235 2.317
C 2.177 1.551 1.601
C 2.414 0.940 0.374
C 1.377 0.265 -0.268
C 0.101 0.188 0.282
C -0.993 -0.522 -0.411
C -1.128 -0.463 -1.801
C -2.158 -1.122 -2.456
C -3.093 -1.868 -1.738
N -4.170 -2.478 -2.388
C -2.967 -1.934 -0.350
C -1.934 -1.272 0.297
C -0.113 0.812 1.519
C 0.905 1.481 2.172
H 4.991 2.916 2.451
H 4.372 2.846 0.787
H 4.855 1.350 1.623
H 3.390 0.968 -0.085
H 1.581 -0.227 -1.210
H -0.430 0.129 -2.378
H -2.249 -1.044 -3.532
H -3.989 -2.717 -3.348
H -4.563 -3.258 -1.888
H -3.680 -2.512 0.225
H -1.845 -1.359 1.372
H -1.099 0.789 1.962
H 0.736 1.970 3.120

Vibrational wavenumbers, cm⁻¹: 46, 63, 77, 102, 163, 222, 242, 270, 271, 285, 358, 402, 417, 426, 438, 476, 523, 551, 553, 629, 644, 654, 679, 728, 748, 812, 823, 830, 836, 846, 858, 949, 959, 973, 978, 1019, 1032, 1048, 1087, 1092, 1129, 1146, 1183, 1195, 1203, 1213, 1280, 1300, 1307, 1318, 1334, 1340, 1358, 1439, 1471, 1480, 1506, 1518, 1541, 1573, 1616, 1633, 1657, 1664, 1675, 3020, 3087, 3157, 3168, 3168, 3181, 3182, 3188, 3190, 3205, 3218, 3566, 3669
Zero-point energy: 144.7 kcal/mol
Entropy at 298.15 K (vibrations below 60 cm^-1 counted as 60): 471.2 J/(mol K)
Rotational constants (GHz): 2.605, 0.238, 0.222

COc1ccc(-c2ccc(S)cc2)cc1, C13H12OS

27
COc1ccc(-c2ccc(S)cc2)cc1 C13H12OS
C 3.375 1.086 3.632
O 2.271 0.202 3.621
C 1.552 0.133 2.469
C 1.836 0.862 1.319
C 1.028 0.710 0.193
C -0.061 -0.156 0.186
C -0.907 -0.312 -1.015
C -1.223 0.784 -1.821
C -2.014 0.642 -2.954
C -2.510 -0.611 -3.309
S -3.523 -0.875 -4.727
C -2.203 -1.714 -2.512
C -1.413 -1.561 -1.382
C -0.328 -0.879 1.356
C 0.463 -0.739 2.482
H 3.057 2.115 3.455
H 4.115 0.802 2.882
H 3.812 1.007 4.621
H 2.677 1.536 1.277
H 1.274 1.264 -0.703
H -0.865 1.768 -1.549
H -2.250 1.510 -3.554
H -3.493 0.384 -5.172
H -2.573 -2.694 -2.782
H -1.166 -2.431 -0.790
H -1.182 -1.543 1.390
H 0.249 -1.289 3.387

Vibrational wavenumbers, cm⁻¹: 41, 62, 69, 94, 101, 149, 206, 226, 254, 275, 293, 382, 410, 423, 428, 442, 503, 524, 553, 618, 641, 650, 724, 743, 752, 822, 822, 831, 842, 857, 934, 952, 964, 978, 980, 1019, 1034, 1046, 1085, 1129, 1130, 1135, 1183, 1196, 1209, 1213, 1278, 1291, 1316, 1326, 1338, 1344, 1427, 1453, 1480, 1507, 1518, 1527, 1563, 1600, 1626, 1649, 1663, 2718, 3022, 3090, 3159, 3176, 3177, 3182, 3183, 3192, 3194, 3206, 3220
Zero-point energy: 133.4 kcal/mol
Entropy at 298.15 K (vibrations below 60 cm^-1 counted as 60): 488.3 J/(mol K)
Rotational constants (GHz): 2.591, 0.188, 0.178

COc1ccc(-c2ccc([Si](C)(C)C)cc2)cc1, C16H20OSi

38
COc1ccc(-c2ccc([Si](C)(C)C)cc2)cc1 C16H20OSi
C 0.925 -6.950 0.793
O -0.262 -6.188 0.890
C -0.153 -4.850 0.680
C -1.336 -4.118 0.794
C -1.327 -2.749 0.600
C -0.143 -2.067 0.286
C -0.140 -0.605 0.082
C -1.201 0.033 -0.564
C -1.197 1.410 -0.751
C -0.138 2.209 -0.304
Si -0.124 4.068 -0.524
C -1.587 4.579 -1.566
C 1.467 4.572 -1.364
C -0.221 4.883 1.155
C 0.922 1.557 0.341
C 0.925 0.182 0.533
C 1.026 -2.814 0.177
C 1.034 -4.194 0.369
H 0.640 -7.975 1.004
H 1.666 -6.620 1.523
H 1.352 -6.889 -0.209
H -2.247 -4.642 1.047
H -2.247 -2.193 0.715
H -2.025 -0.557 -0.943
H -2.035 1.866 -1.264
H -2.530 4.316 -1.085
H -1.564 4.101 -2.546
H -1.585 5.658 -1.721
H 1.522 5.656 -1.481
H 1.544 4.120 -2.354
H 2.336 4.255 -0.786
H -1.148 4.617 1.665
H 0.608 4.567 1.790
H -0.181 5.969 1.069
H 1.762 2.132 0.714
H 1.746 -0.286 1.058
H 1.951 -2.319 -0.087
H 1.961 -4.737 0.264

Vibrational wavenumbers, cm⁻¹: 13, 31, 52, 64, 82, 106, 123, 154, 162, 169, 173, 182, 191, 204, 234, 254, 267, 286, 302, 380, 403, 407, 425, 433, 496, 526, 560, 601, 639, 644, 651, 675, 701, 702, 730, 742, 748, 769, 777, 822, 823, 833, 858, 862, 864, 865, 872, 953, 975, 979, 991, 1019, 1036, 1046, 1086, 1128, 1130, 1141, 1183, 1197, 1213, 1214, 1276, 1285, 1287, 1288, 1294, 1314, 1324, 1337, 1346, 1416, 1449, 1457, 1459, 1461, 1469, 1471, 1478, 1480, 1507, 1518, 1531, 1563, 1586, 1626, 1649, 1663, 3021, 3026, 3027, 3028, 3089, 3108, 3110, 3111, 3112, 3114, 3114, 3151, 3158, 3166, 3181, 3183, 3185, 3187, 3207, 3219
Zero-point energy: 197.5 kcal/mol
Entropy at 298.15 K (vibrations below 60 cm^-1 counted as 60): 594.9 J/(mol K)
Rotational constants (GHz): 1.435, 0.124, 0.120

COc1ccc(-c2ccco2)cc1, C11H10O2

23
COc1ccc(-c2ccco2)cc1 C11H10O2
C 0.077 4.178 -1.222
O -0.923 3.353 -0.656
C -0.580 2.064 -0.395
C 0.672 1.513 -0.649
C 0.911 0.174 -0.344
C -0.081 -0.626 0.214
C 0.164 -2.026 0.529
C -0.600 -3.004 1.093
C 0.208 -4.182 1.128
C 1.399 -3.836 0.585
O 1.393 -2.528 0.215
C -1.335 -0.054 0.465
C -1.584 1.270 0.166
H 0.410 3.790 -2.186
H 0.935 4.271 -0.553
H -0.381 5.151 -1.362
H 1.465 2.104 -1.080
H 1.885 -0.248 -0.546
H -1.612 -2.900 1.442
H -0.063 -5.152 1.505
H 2.310 -4.373 0.397
H -2.123 -0.655 0.897
H -2.550 1.715 0.356

Vibrational wavenumbers, cm⁻¹: 29, 62, 108, 123, 200, 257, 268, 306, 375, 419, 438, 500, 524, 604, 619, 646, 676, 733, 741, 807, 811, 826, 846, 876, 900, 920, 956, 975, 1025, 1032, 1061, 1086, 1109, 1133, 1183, 1191, 1197, 1214, 1253, 1288, 1313, 1334, 1339, 1414, 1458, 1480, 1507, 1518, 1528, 1560, 1618, 1637, 1670, 3022, 3090, 3159, 3188, 3203, 3209, 3223, 3259, 3270, 3294
Zero-point energy: 115.2 kcal/mol
Entropy at 298.15 K (vibrations below 60 cm^-1 counted as 60): 430.3 J/(mol K)
Rotational constants (GHz): 3.135, 0.374, 0.335

COc1ccc(C(C)(C)C)cc1, C11H16O

28
COc1ccc(C(C)(C)C)cc1 C11H16O
C 3.856 -2.247 1.095
O 3.495 -1.475 -0.031
C 2.243 -0.940 -0.032
C 1.317 -1.099 0.995
C 0.063 -0.504 0.885
C -0.307 0.255 -0.224
C -1.696 0.882 -0.290
C -1.908 1.674 -1.578
C -1.883 1.836 0.895
C -2.759 -0.219 -0.222
C 0.643 0.399 -1.239
C 1.898 -0.186 -1.150
H 3.826 -1.651 2.010
H 3.201 -3.113 1.208
H 4.872 -2.582 0.917
H 1.551 -1.677 1.876
H -0.638 -0.646 1.697
H -1.195 2.493 -1.668
H -2.910 2.102 -1.576
H -1.817 1.038 -2.459
H -1.140 2.633 0.870
H -1.785 1.314 1.846
H -2.875 2.289 0.860
H -2.652 -0.909 -1.060
H -3.757 0.218 -0.262
H -2.679 -0.794 0.700
H 0.413 0.976 -2.122
H 2.625 -0.068 -1.940

Vibrational wavenumbers, cm⁻¹: 48, 65, 116, 173, 210, 243, 266, 281, 284, 291, 334, 348, 362, 424, 444, 447, 475, 534, 557, 646, 666, 743, 811, 824, 845, 865, 943, 952, 955, 962, 976, 1030, 1047, 1054, 1083, 1135, 1145, 1183, 1205, 1212, 1243, 1246, 1292, 1311, 1332, 1342, 1399, 1400, 1429, 1446, 1480, 1487, 1490, 1494, 1506, 1509, 1513, 1518, 1525, 1557, 1625, 1663, 3020, 3028, 3028, 3033, 3087, 3103, 3104, 3109, 3110, 3116, 3118, 3157, 3178, 3195, 3212, 3217
Zero-point energy: 154.1 kcal/mol
Entropy at 298.15 K (vibrations below 60 cm^-1 counted as 60): 449.2 J/(mol K)
Rotational constants (GHz): 2.380, 0.480, 0.438